# Computed enthalpies of isomers (isolated molecules, 298.15 K)

## C7H11ClO2 (±0.2 kcal/mol)

{"isomer": "O=C1CC[C@H](Cl)C[C@H]1CO", "enthalpy_above_the_lowest_of_these_kcal_per_mol": 0.0}
{"isomer": "O=C1CC[C@H](Cl)C[C@@H]1CO", "enthalpy_above_the_lowest_of_these_kcal_per_mol": 1.0}

## C9H15NOS (±0.5 kcal/mol)

{"isomer": "CC(=O)N1SC[C@H]2CCCC[C@H]21", "enthalpy_above_the_lowest_of_these_kcal_per_mol": 12.3}
{"isomer": "C1CS[C@H]2CO[C@H]3N[C@H]3C[C@@H]2C1", "enthalpy_above_the_lowest_of_these_kcal_per_mol": 46.8}
{"isomer": "CSN1CC[C@H](C2CC2)CC1=O", "enthalpy_above_the_lowest_of_these_kcal_per_mol": 36.1}
{"isomer": "CC(=O)N[C@]12CCC[C@H]1SCC2", "enthalpy_above_the_lowest_of_these_kcal_per_mol": 0.0}
{"isomer": "C[S@](=O)c1ccc(C(C)(C)C)[nH]1", "enthalpy_above_the_lowest_of_these_kcal_per_mol": 33.3}
{"isomer": "CC(=O)[C@H]1C[C@@H]2CCNC[C@@H]2S1", "enthalpy_above_the_lowest_of_these_kcal_per_mol": 16.6}
{"isomer": "CS[C@H]1CCN(C2CC2)C(=O)C1", "enthalpy_above_the_lowest_of_these_kcal_per_mol": 31.8}
{"isomer": "C1C[C@H]2SC[C@@H]3COCN[C@@]32C1", "enthalpy_above_the_lowest_of_these_kcal_per_mol": 22.1}
{"isomer": "C1CN[C@]23SCC[C@H]2C[C@@H]3OC1", "enthalpy_above_the_lowest_of_these_kcal_per_mol": 43.1}

## C14H16ClN3O3S (±0.3 kcal/mol)

{"isomer": "CC(C)c1nnc(Cl)cc1/C(=C/c1ncco1)CS(C)(=O)=O", "enthalpy_above_the_lowest_of_these_kcal_per_mol": 0.0}
{"isomer": "CC(C)c1nnc(Cl)cc1/C(=C\\c1ncco1)CS(C)(=O)=O", "enthalpy_above_the_lowest_of_these_kcal_per_mol": 2.1}

## C14H13FOS (±0.3 kcal/mol)

{"isomer": "C[S@](=O)[C@H](c1ccccc1)c1ccc(F)cc1", "enthalpy_above_the_lowest_of_these_kcal_per_mol": 0.0}
{"isomer": "C[S@](=O)[C@@H](c1ccccc1)c1ccc(F)cc1", "enthalpy_above_the_lowest_of_these_kcal_per_mol": 0.3}